Isomers of C6H6F2N2O2 (calculated, gas phase, 298.15 K, machine-learned potential, ±2 kJ/mol)

| isomer | ΔH relative to the lowest isomer listed (kJ/mol) |
| --- | --- |
| Cc1nc(C(=O)O)[nH]c1C(F)F | 0.0 |
| COc1cnc(O)nc1C(F)F | 127.6 |
| OCOc1ccnnc1C(F)F | 231.0 |
| N#CC/C=N/OC(=O)CC(F)F | 252.4 |